**Deprotonation enthalpies of O=C1CCC(S)N1 (calculated, gas phase, 298.15 K, machine-learned potential, ±0.4 kcal/mol)**

| ion formed | atom | deprotonation enthalpy (kcal/mol) |
| --- | --- | --- |
| O=C1CCC([S-])N1 | S | 339.3 |
| O=C1CCC(S)[N-]1 | N | 352.3 |
| O=C1[CH-]CC(S)N1 | C | 367.1 |